Electron affinities of radicals, calculated (gas phase, 298.15 K, ±0.7 kcal/mol):

radical: anion, electron affinity (kcal/mol)
- COc1ccc(CC(=N[O])c2ccncc2)cc1: COc1ccc(CC(=N[O-])c2ccncc2)cc1, 55.3